Heats of reaction (computed, gas phase, 298.15 K, machine-learned potential, ±0.9 kcal/mol)

reaction: type, heat of reaction (kcal/mol), ΔG (kcal/mol)
- CC(=O)n1c(F)nnc1N(B(O)O)[Si](C)(C)C + CO → COC(C)(O)n1c(F)nnc1N(B(O)O)[Si](C)(C)C: addition of methanol to the carbonyl group, -5.3, 8.6
- CC(=O)n1c(F)nnc1N(B(O)O)[Si](C)(C)C + [H][H] → CC(O)n1c(F)nnc1N(B(O)O)[Si](C)(C)C: hydrogenation of the C=O bond, -15.0, -6.0
- COC(=O)C1CCCC1C(C)C + C → CC(C)C1CCCC1C + COC=O: exchange of groups with methane, 10.5, 8.5
- COC(=O)C1CCCC1C(C)C + ClCl → COC(=O)C1CCC(Cl)C1C(C)C + Cl: chlorination of a saturated carbon, -32.6, -31.6
- CC(=O)Nc1ccc2cc(F)oc2c1 + ClCl → CC(=O)Nc1cc2oc(F)cc2cc1Cl + Cl: chlorination of the aromatic ring, -29.6, -29.0
- CC(=O)Nc1ccc2cc(F)oc2c1 + O[N+](=O)[O-] → CC(=O)Nc1ccc2cc(F)oc2c1[N+](=O)[O-] + O: nitration of the aromatic ring with nitric acid, -24.6, -22.7